# Bonds broken and formed, calculated (isolated molecules, 298.15 K, bond dissociation enthalpies in kJ/mol, from a machine-learned potential, ±2 kJ/mol)

CC(C)(C)C#Cc1ccccc1 + ClCl (chlorine) -> Cl (hydrogen chloride) + CC(C)(C#Cc1ccccc1)CCl: ΔH -118.5 kJ/mol
  broken: H-C in CC(C)(C)C#Cc1ccccc1 431.0, Cl-Cl in ClCl (chlorine) 242.0
  formed: H-Cl in Cl (hydrogen chloride) 431.1, C-Cl in CC(C)(C#Cc1ccccc1)CCl 360.4